Tautomers, computed (isolated molecules, 298.15 K, from a machine-learned potential, ±2 kJ/mol):

tautomer A: tautomer B; ΔH (A to B) (kJ/mol); ΔG (A to B) (kJ/mol); B at equilibrium (%)
CC(C)(C)c1ccnc(O)c1: CC(C)(C)c1cc[nH]c(=O)c1; 2; 1; 39